**Geometry, computed (isolated molecules, Å, at the energy minimum)**

**N#C/C=C/C(=O)OCBr, C5H4BrNO2**

13
C5H4BrNO2
N -3.4124 1.9202 -2.2497
C -2.3763 1.5848 -1.8558
C -1.0906 1.1832 -1.3829
C -0.9443 0.2566 -0.4305
C 0.4204 -0.1072 0.0104
O 1.4410 0.3564 -0.4178
O 0.3610 -1.0570 0.9756
C 1.5999 -1.4512 1.5081
Br 2.1785 -0.2402 2.9061
H -0.2207 1.6551 -1.8191
H -1.7837 -0.2372 0.0346
H 1.4520 -2.4173 1.9686
H 2.3754 -1.4463 0.7523

Rotational constants (GHz): 4.038, 0.362, 0.358

**N#C/C=C\C(=O)OCBr, C5H4BrNO2**

13
C5H4BrNO2
N 1.6646 -2.2546 1.1237
C 1.4383 -1.1397 1.3394
C 1.2459 0.2312 1.6952
C 0.5061 1.1314 1.0337
C -0.2773 0.9163 -0.2019
O -0.8247 1.8072 -0.7933
O -0.2997 -0.3779 -0.5835
C -1.0551 -0.6627 -1.7325
Br -2.9357 -0.8535 -1.3058
H 1.7735 0.5434 2.5857
H 0.4599 2.1454 1.4009
H -0.7143 -1.6202 -2.0992
H -0.9815 0.1338 -2.4625

Rotational constants (GHz): 2.024, 0.604, 0.504

**N#C/C=C/C(=O)OCC1CC1, C8H9NO2**

20
C8H9NO2
N -3.4507 3.6953 2.9335
C -2.9534 3.0389 2.1192
C -2.3474 2.2396 1.1030
C -1.7015 1.1041 1.3855
C -1.0967 0.3206 0.2790
O -1.1417 0.6409 -0.8827
O -0.5132 -0.7817 0.7587
C 0.1539 -1.6289 -0.2067
C 1.6063 -1.2963 -0.2938
C 2.3246 -1.6126 -1.5768
C 2.0570 -0.1843 -1.1983
H -2.4256 2.5772 0.0784
H -1.6003 0.7319 2.3936
H -0.0038 -2.6378 0.1660
H -0.3323 -1.5114 -1.1730
H 2.1640 -1.4397 0.6211
H 1.7417 -2.0324 -2.3834
H 3.3350 -1.9825 -1.5057
H 1.2916 0.3443 -1.7450
H 2.8927 0.4149 -0.8725

Rotational constants (GHz): 3.758, 0.415, 0.405

**N#C/C=C\C(=O)OCC1CC1, C8H9NO2**

20
C8H9NO2
N -0.0857 -0.9729 -3.0867
C 0.4032 -1.7002 -2.3297
C 1.0663 -2.6473 -1.4871
C 1.0965 -2.6214 -0.1482
C 0.4716 -1.5995 0.7278
O 0.8220 -1.4341 1.8712
O -0.4848 -0.9143 0.1091
C -1.0655 0.1782 0.8597
C -0.1676 1.3708 0.8744
C -0.0358 2.1703 -0.3898
C -0.8065 2.7287 0.7712
H 1.6017 -3.4251 -2.0136
H 1.6682 -3.3686 0.3817
H -1.9882 0.3960 0.3276
H -1.2895 -0.1738 1.8646
H 0.7058 1.2855 1.5038
H -0.5908 1.8253 -1.2500
H 0.9272 2.6012 -0.6131
H -0.3657 3.5322 1.3395
H -1.8826 2.7689 0.6876

Rotational constants (GHz): 1.611, 0.816, 0.593

**N#C/C=C/C(=O)OCOc1ccccc1, C11H9NO3**

24
C11H9NO3
N -2.0917 -5.7356 -1.6850
C -2.2738 -4.6729 -1.2617
C -2.5122 -3.3696 -0.7295
C -1.7997 -2.3063 -1.1144
C -2.0975 -0.9837 -0.5143
O -2.9613 -0.7716 0.2926
O -1.2608 -0.0475 -1.0127
C -1.3897 1.2554 -0.4363
O -0.7150 1.3472 0.7689
C 0.6570 1.4463 0.7306
C 1.4245 1.2317 -0.4084
C 2.8090 1.3759 -0.3273
C 3.4209 1.7155 0.8702
C 2.6383 1.9118 2.0059
C 1.2603 1.7788 1.9403
H -3.2957 -3.2595 0.0082
H -1.0064 -2.3735 -1.8434
H -2.4337 1.4544 -0.2235
H -0.9817 1.9329 -1.1828
H 0.9712 0.9339 -1.3411
H 3.4060 1.2091 -1.2125
H 4.4944 1.8209 0.9225
H 3.1023 2.1739 2.9460
H 0.6353 1.9327 2.8078

Rotational constants (GHz): 1.198, 0.252, 0.228